Calculated positions (Å), displacements from the relaxed shape (Å), forces (kcal/mol/Å, ±0.2) and work on the way back, half of force times distance (kcal/mol), a distorted molecule. Atoms in the order of the SMILES, hydrogens last

COC(=O)/C=C\[C@@H]1C[C@@H]1c1ccccc1

Positions:
C1 3.543 -3.766 -1.391
O2 2.553 -3.319 -0.463
C3 2.276 -2.001 -0.539
O4 2.818 -1.268 -1.332
C5 1.253 -1.644 0.459
C6 0.766 -0.408 0.651
C7 1.129 0.820 -0.057
C8 1.071 2.121 0.719
C9 0.037 1.853 -0.321
C10 -1.382 1.578 0.043
C11 -2.269 0.823 -0.468
C12 -3.455 0.413 -0.409
C13 -4.063 1.058 0.665
C14 -3.333 1.962 1.425
C15 -1.999 2.220 1.114
H16 3.652 -4.830 -1.212
H17 4.483 -3.250 -1.221
H18 3.217 -3.580 -2.412
H19 0.891 -2.460 1.065
H20 0.007 -0.299 1.419
H21 1.891 0.728 -0.812
H22 1.837 2.853 0.517
H23 0.766 2.049 1.753
H24 0.166 2.374 -1.260
H25 -1.652 0.160 -1.544
H26 -4.017 -0.294 -1.004
H27 -5.097 0.856 0.905
H28 -3.797 2.471 2.256
H29 -1.435 2.931 1.703

Displacements:
C1 0.000 0.000 0.000
O2 0.000 0.000 0.000
C3 0.000 0.000 0.000
O4 0.000 0.000 0.000
C5 0.000 0.000 0.000
C6 0.000 0.000 0.000
C7 0.000 0.000 0.000
C8 0.000 0.000 0.000
C9 0.000 0.000 0.000
C10 0.000 0.000 0.000
C11 -0.143 0.152 0.248
C12 0.000 0.000 0.000
C13 0.000 0.000 0.000
C14 0.000 0.000 0.000
C15 0.000 0.000 0.000
H16 0.000 0.000 0.000
H17 0.000 0.000 0.000
H18 0.000 0.000 0.000
H19 0.000 0.000 0.000
H20 0.000 0.000 0.000
H21 0.000 0.000 0.000
H22 0.000 0.000 0.000
H23 0.000 0.000 0.000
H24 0.000 0.000 0.000
H25 0.000 0.000 0.000
H26 0.000 0.000 0.000
H27 0.000 0.000 0.000
H28 0.000 0.000 0.000
H29 0.000 0.000 0.000

Forces:
C1 -0.2 -0.7 -0.6
O2 -0.1 0.1 0.3
C3 -0.5 -0.4 0.1
O4 0.3 0.5 0.0
C5 0.4 1.1 0.2
C6 -0.3 -1.7 -0.2
C7 -0.3 0.9 -0.8
C8 -2.4 -1.3 1.1
C9 -4.8 -9.2 -8.4
C10 55.7 105.8 104.1
C11 169.1 -152.6 -264.1
C12 -164.4 -13.1 60.8
C13 -35.4 -1.0 15.5
C14 -0.7 1.8 2.4
C15 10.8 25.1 25.5
H16 -0.2 0.2 0.1
H17 0.4 0.4 0.0
H18 0.1 0.0 0.3
H19 -0.2 -0.1 0.0
H20 -0.3 0.1 0.2
H21 -0.3 -0.1 -0.1
H22 -0.6 0.5 -0.5
H23 0.2 -0.1 0.3
H24 -1.3 -0.4 -0.7
H25 -33.8 37.7 60.2
H26 12.8 1.9 -3.7
H27 -2.1 2.1 3.8
H28 0.0 -0.2 -0.1
H29 -2.0 2.6 4.1

Work:
C1 0.0
O2 0.0
C3 0.0
O4 0.0
C5 0.0
C6 0.0
C7 0.0
C8 0.0
C9 0.0
C10 0.0
C11 56.4
C12 0.0
C13 0.0
C14 0.0
C15 0.0
H16 0.0
H17 0.0
H18 0.0
H19 0.0
H20 0.0
H21 0.0
H22 0.0
H23 0.0
H24 0.0
H25 0.0
H26 0.0
H27 0.0
H28 0.0
H29 0.0

Sum of the work: 56.4 kcal/mol. Energy above the relaxed shape: 65.9 kcal/mol